Enthalpies of isomers (calculated, isolated molecules, 298.15 K):

C10H15Br (±0.9 kJ/mol)

isomer: relative enthalpy (kJ/mol)
C=CC[C@H](C=C)C[C@H](Br)C=C: 0.0
C=CC[C@H](C=C)C[C@@H](Br)C=C: 5.0

C9H13NO (±2 kJ/mol)

CC(C)(C)n1ccc(=O)cc1: 0.0
COc1cccnc1C(C)C: 20.5
C=C(C)[C@H](CC=O)CCC#N: 69.8
CC(C)c1coc(C2CC2)n1: 71.3
NC(=O)C1=C[C@H](C2CCC2)C1: 138.2
C=CCc1cc(C(C)C)on1: 148.6
C=CCCC(=O)NCC#CC: 159.3
C#CC[C@H](C=C)N/C=C\OC: 335.4

C11H19F3N2O3 (±1.2 kJ/mol)

ON[C@H]1CC[C@H](OCCOC(F)(F)F)[C@H]2CCN[C@@H]21: 0.0
ON[C@H]1CC[C@H](OCCOC(F)(F)F)[C@@H]2CCN[C@H]21: 0.8
ON[C@H]1CC[C@H](OCCOC(F)(F)F)[C@H]2CCN[C@H]21: 2.0
ON[C@H]1CC[C@@H](OCCOC(F)(F)F)[C@H]2CCN[C@H]21: 4.5